**Enthalpies of isomers, computed (gas phase, 298.15 K)**

C11H19NO2 (±1 kJ/mol)

isomer: enthalpy above the lowest of these (kJ/mol)
- COC(=O)[C@]12CCCC[C@@H]1CCCN2: 0.0
- COC(=O)[C@]12CCCC[C@H]1CCCN2: 21.3

C13H9F3O (±3 kJ/mol)

- CC(=O)c1cccc2ccc(C(F)(F)F)cc12: 0.0
- Oc1ccc(-c2ccc(C(F)(F)F)cc2)cc1: 8.8

C8H12F2O2 (±2 kJ/mol)

- CC(C)[C@H]1COC(=O)[C@@H]1C(F)F: 0.0
- CC(C)C(=O)/C=C/[C@H](O)C(F)F: 97.7
- O=C(CC1CCC1)[C@H](O)C(F)F: 128.5
- C=C[C@H](COC)O/C=C/C(F)F: 253.7

C6H10O2S2 (±1.9 kJ/mol)

- CSCC(=O)/C=C(\O)SC: 0.0
- C=CCSSCOC(C)=O: 12.0
- CC(=O)CCC(=S)OCS: 23.2
- CS(=O)(=O)[C@H]1[C@@H]2CCS[C@@H]21: 79.4
- C=C(C)C(=S)CS(C)(=O)=O: 97.5
- CS[C@H](C=O)/C=C/[S@@](C)=O: 154.6
- CSCC(=S)OC[C@H]1CO1: 160.5
- CS(=O)(=O)C(=S)CC1CC1: 162.7

C8H11FNP (±2 kJ/mol)

- Cc1ccc(F)nc1P(C)C: 0.0
- CP(C)c1ncccc1CF: 39.0
- NC[P@H]Cc1ccc(F)cc1: 52.2
- NCC[P@H]c1ccc(F)cc1: 55.9

C7H12O2 (±0.8 kJ/mol)

- CO[C@H]1O[C@@H]1C1CCC1: 0.0
- CO[C@H]1O[C@H]1C1CCC1: 3.6

C9H16O (±0.8 kJ/mol)

- C/C=C/C(=O)CC(C)(C)C: 0.0
- C/C=C\C(=O)CC(C)(C)C: 9.3

C6H10O2 (±1.5 kJ/mol)

- CC(=O)[C@H](C)CC=O: 0.0
- CC(C)CC(O)=C=O: 112.7
- O=CCCC[C@H]1CO1: 130.4
- C=CO[C@H](C=C)CO: 154.3
- COCC1=C[C@H]1OC: 331.9
- C=C(C)/C=C/COO: 342.7